## Enthalpies of homolysis, computed (isolated molecules, 298.15 K, some bonds left out, ±0.6 kcal/mol)

### CCNc1nc(Cl)cs1

bond: radicals formed, enthalpy of homolysis (kcal/mol)
- C-N: ethyl radical ([CH2]C) + [NH]c1nc(Cl)cs1, 70.7
- C-C: methyl radical ([CH3]) + [CH2]Nc1nc(Cl)cs1, 82.0
- N-H: CC[N]c1nc(Cl)cs1 + hydrogen atom ([H]), 85.7
- C-H: C[CH]Nc1nc(Cl)cs1 + hydrogen atom ([H]), 91.3
- C-Cl: CCNc1n[c]cs1 + chlorine atom ([Cl]), 97.2
- C-H: [CH2]CNc1nc(Cl)cs1 + hydrogen atom ([H]), 102.4
- C-N: CC[NH] + Clc1cs[c]n1, 104.7
- C-H: CCNc1nc(Cl)[c]s1 + hydrogen atom ([H]), 119.0

### CCNc1ncco1

- C-N: ethyl radical ([CH2]C) + [NH]c1ncco1, 71.5
- C-C: methyl radical ([CH3]) + [CH2]Nc1ncco1, 83.7
- N-H: CC[N]c1ncco1 + hydrogen atom ([H]), 87.4
- C-H: C[CH]Nc1ncco1 + hydrogen atom ([H]), 93.1
- C-H: [CH2]CNc1ncco1 + hydrogen atom ([H]), 102.2
- C-N: CC[NH] + [c]1ncco1, 112.4
- C-H: CCNc1n[c]co1 + hydrogen atom ([H]), 118.6
- C-H: CCNc1nc[c]o1 + hydrogen atom ([H]), 121.8

### CCOB(O)C1c2nncnc2CC1C

- C-H: CCOB(O)[C]1c2nncnc2CC1C + hydrogen atom ([H]), 82.9
- C-H: CCOB(O)C1c2nncnc2[CH]C1C + hydrogen atom ([H]), 87.2
- C-C: CCOB(O)C1[CH]Cc2ncnnc21 + methyl radical ([CH3]), 88.2
- C-C: methyl radical ([CH3]) + [CH2]OB(O)C1c2nncnc2CC1C, 89.1
- C-O: ethyl radical ([CH2]C) + CC1Cc2ncnnc2C1B([O])O, 93.7
- C-H: CCOB(O)C1[C](C)Cc2ncnnc21 + hydrogen atom ([H]), 95.8
- C-H: C[CH]OB(O)C1c2nncnc2CC1C + hydrogen atom ([H]), 97.3
- C-B: CCO[B]O + CC1[CH]c2nncnc2C1, 98.4
- C-H: [CH2]C1Cc2ncnnc2C1B(O)OCC + hydrogen atom ([H]), 102.1
- C-H: [CH2]COB(O)C1c2nncnc2CC1C + hydrogen atom ([H]), 102.9
- C-H: CCOB(O)C1c2nn[c]nc2CC1C + hydrogen atom ([H]), 110.2
- O-H: CCOB([O])C1c2nncnc2CC1C + hydrogen atom ([H]), 120.1
- B-O: CC[O] + CC1Cc2ncnnc2C1[B]O, 139.4
- B-O: CCO[B]C1c2nncnc2CC1C + hydroxyl radical ([OH]), 153.0

### CCOB(O)c1nc(OC2CCCCCCC2)no1

- C-O: CCOB(O)c1nc([O])no1 + [CH]1CCCCCCC1, 73.3
- C-O: ethyl radical ([CH2]C) + [O]B(O)c1nc(OC2CCCCCCC2)no1, 94.4
- C-H: CCOB(O)c1nc(OC2[CH]CCCCCC2)no1 + hydrogen atom ([H]), 95.1
- C-H: CCOB(O)c1nc(O[C]2CCCCCCC2)no1 + hydrogen atom ([H]), 95.8
- C-H: CCOB(O)c1nc(OC2CCC[CH]CCC2)no1 + hydrogen atom ([H]), 96.1
- C-H: CCOB(O)c1nc(OC2C[CH]CCCCC2)no1 + hydrogen atom ([H]), 96.3
- C-H: C[CH]OB(O)c1nc(OC2CCCCCCC2)no1 + hydrogen atom ([H]), 96.8
- C-H: CCOB(O)c1nc(OC2CC[CH]CCCC2)no1 + hydrogen atom ([H]), 98.5
- C-H: [CH2]COB(O)c1nc(OC2CCCCCCC2)no1 + hydrogen atom ([H]), 103.1
- C-O: CCOB(O)c1n[c]no1 + [O]C1CCCCCCC1, 111.8
- O-H: CCOB([O])c1nc(OC2CCCCCCC2)no1 + hydrogen atom ([H]), 117.8
- C-B: CCO[B]O + [c]1nc(OC2CCCCCCC2)no1, 124.9
- B-O: CC[O] + O[B]c1nc(OC2CCCCCCC2)no1, 139.8
- B-O: CCO[B]c1nc(OC2CCCCCCC2)no1 + hydroxyl radical ([OH]), 148.8

### CCOB(O)c1nnn(C(F)F)c1C=NO

- N-O: CCOB(O)c1nnn(C(F)F)c1C=[N] + hydroxyl radical ([OH]), 63.9
- O-H: CCOB(O)c1nnn(C(F)F)c1C=N[O] + hydrogen atom ([H]), 84.3
- C-C: methyl radical ([CH3]) + [CH2]OB(O)c1nnn(C(F)F)c1C=NO, 89.4
- C-N: CCOB(O)C1=C(C=NO)[N]N=N1 + F[CH]F, 91.9
- C-O: ethyl radical ([CH2]C) + [O]B(O)c1nnn(C(F)F)c1C=NO, 96.6
- C-H: C[CH]OB(O)c1nnn(C(F)F)c1C=NO + hydrogen atom ([H]), 96.7
- C-H: CCOB(O)c1nnn([C](F)F)c1C=NO + hydrogen atom ([H]), 104.3
- C-H: CCOB(O)c1nnn(C(F)F)c1[C]=NO + hydrogen atom ([H]), 105.2
- C-F: CCOB(O)c1nnn([CH]F)c1C=NO + fluorine atom ([F]), 116.7
- O-H: CCOB([O])c1nnn(C(F)F)c1C=NO + hydrogen atom ([H]), 120.0
- C-C: CCOB(O)c1[c]n(C(F)F)nn1 + [CH]=NO, 120.2
- C-B: CCO[B]O + ON=Cc1[c]nnn1C(F)F, 132.1
- B-O: CC[O] + O[B]c1nnn(C(F)F)c1C=NO, 141.2
- B-O: CCO[B]c1nnn(C(F)F)c1C=NO + hydroxyl radical ([OH]), 152.4

### CCOB(OC(C)=NO)c1nsc(Br)n1

- N-O: CCOB(OC(C)=[N])c1nsc(Br)n1 + hydroxyl radical ([OH]), 66.4
- C-Br: CCOB(OC(C)=NO)c1n[c]sn1 + bromine atom ([Br]), 79.2
- C-C: methyl radical ([CH3]) + [CH2]OB(OC(C)=NO)c1nsc(Br)n1, 89.7
- O-H: CCOB(OC(C)=N[O])c1nsc(Br)n1 + hydrogen atom ([H]), 89.9
- C-H: [CH2]C(=NO)OB(OCC)c1nsc(Br)n1 + hydrogen atom ([H]), 94.1
- C-H: C[CH]OB(OC(C)=NO)c1nsc(Br)n1 + hydrogen atom ([H]), 97.0
- C-H: [CH2]COB(OC(C)=NO)c1nsc(Br)n1 + hydrogen atom ([H]), 103.2
- C-C: CCOB(O[C]=NO)c1nsc(Br)n1 + methyl radical ([CH3]), 105.6
- C-O: CCOB([O])c1nsc(Br)n1 + C[C]=NO, 106.3
- B-O: CCO[B]c1nsc(Br)n1 + CC([O])=NO, 109.3
- C-B: CCO[B]OC(C)=NO + Brc1n[c]ns1, 122.2
- B-O: CC[O] + CC(=NO)O[B]c1nsc(Br)n1, 141.1